**Effects of one substituent (computed, gas phase, 298.15 K, machine-learned potential, ±0.5 kcal/mol)**

Bond dissociation enthalpy:

substituent: molecule; product; bond dissociation enthalpy (kcal/mol)
chloro: O=CC(=O)CCC(=O)Cl; O=[C]C=O + [CH2]CC(=O)Cl; 84.1
carboxy: O=CC(=O)CCC(=O)C(=O)O; O=[C]C=O + [CH2]CC(=O)C(=O)O; 84.2
H: O=CCCC(=O)C=O; [CH2]CC=O + O=[C]C=O; 84.5
methyl: CC(=O)CCC(=O)C=O; [CH2]CC(C)=O + O=[C]C=O; 85.2
allyl: C=CCC(=O)CCC(=O)C=O; [CH2]CC(=O)CC=C + O=[C]C=O; 85.3
carboxymethyl: O=CC(=O)CCC(=O)CC(=O)O; O=[C]C=O + [CH2]CC(=O)CC(=O)O; 85.8

phenyl: O=CCC#CCc1ccccc1; O=CCC#C[CH]c1ccccc1 + [H]; 78.6
mercapto: O=CCC#CCS; O=CCC#C[CH]S + [H]; 83.6
cyano: N#CCC#CCC=O; N#C[CH]C#CCC=O + [H]; 83.6
cyclopropyl: O=CCC#CCC1CC1; O=CCC#C[CH]C1CC1 + [H]; 86.3
methyl: CCC#CCC=O; C[CH]C#CCC=O + [H]; 88.7
hydroxymethyl: O=CCC#CCCO; O=CCC#C[CH]CO + [H]; 90.8
methylsulfonyl: CS(=O)(=O)CC#CCC=O; CS(=O)(=O)[CH]C#CCC=O + [H]; 91.3
H: CC#CCC=O; [CH2]C#CCC=O + [H]; 91.4

Deprotonation enthalpy:

substituent: molecule; product; deprotonation enthalpy (kcal/mol)
carboxy: O=C(O)CSC(=O)Cc1ccncc1; O=C(O)CSC(=O)[CH-]c1ccncc1; 320.2
trifluoromethyl: O=C(Cc1ccncc1)SCC(F)(F)F; O=C([CH-]c1ccncc1)SCC(F)(F)F; 329.0
methylthio: CSCSC(=O)Cc1ccncc1; CSCSC(=O)[CH-]c1ccncc1; 332.8
amino: NCSC(=O)Cc1ccncc1; NCSC(=O)[CH-]c1ccncc1; 334.6
4-methylphenyl: Cc1ccc(CSC(=O)Cc2ccncc2)cc1; Cc1ccc(CSC(=O)[CH-]c2ccncc2)cc1; 335.6
H: CSC(=O)Cc1ccncc1; CSC(=O)[CH-]c1ccncc1; 337.5